Isomers of C7H15N3O2 (computed, gas phase, 298.15 K, from a machine-learned potential, ±0.2 kcal/mol)

isomer: enthalpy above the lowest of these (kcal/mol)
C[C@H]1CCN[C@@H](CO)N1C(N)=O: 0.0
C[C@H]1CCN[C@H](CO)N1C(N)=O: 2.9